Deprotonation enthalpies, calculated (gas phase, 298.15 K, from a machine-learned potential, ±3 kJ/mol):

**CC(=O)n1c(Br)nnc1C(c1ccnc(C)c1)N(C)C**

ion formed                                 atom  deprotonation enthalpy (kJ/mol)
[CH2-]C(=O)n1c(Br)nnc1C(c1ccnc(C)c1)N(C)C  C     1405.8

**C#Cc1ncc(-c2ccccc2)cn1**

ion formed                 atom  deprotonation enthalpy (kJ/mol)
[C-]#Cc1ncc(-c2ccccc2)cn1  C     1530.1